Geometry (computed, gas phase, Å, at the energy minimum)

CC(=O)N/C=C/OC(C)=O, C6H9NO3:

19
CC(=O)N/C=C/OC(C)=O
C 2.46 2.88 -1.61
C 1.75 2.24 -0.45
O 1.86 2.64 0.69
N 0.97 1.16 -0.77
C 0.28 0.43 0.20
C -0.47 -0.63 -0.09
O -1.12 -1.27 0.94
C -1.87 -2.35 0.61
C -2.51 -2.93 1.83
O -1.99 -2.76 -0.51
H 2.39 3.96 -1.50
H 3.51 2.60 -1.57
H 2.05 2.59 -2.58
H 0.90 0.88 -1.73
H 0.40 0.80 1.21
H -0.63 -1.04 -1.07
H -3.14 -2.18 2.30
H -3.10 -3.80 1.55
H -1.75 -3.22 2.55

Rotational constants (GHz): 4.987, 0.440, 0.406

CC(=O)N/C=C/Oc1ccccc1, C10H11NO2:

24
CC(=O)N/C=C/Oc1ccccc1
C 0.74 -2.59 3.98
C 0.65 -1.88 2.66
O 1.35 -0.92 2.38
N -0.30 -2.36 1.80
C -0.63 -1.82 0.55
C 0.03 -0.86 -0.11
O -0.42 -0.55 -1.37
C -0.31 0.77 -1.75
C -0.40 1.01 -3.12
C -0.32 2.31 -3.59
C -0.13 3.37 -2.71
C -0.04 3.12 -1.34
C -0.13 1.81 -0.85
H 1.79 -2.66 4.27
H 0.22 -2.00 4.73
H 0.30 -3.59 3.95
H -0.85 -3.14 2.11
H -1.51 -2.27 0.10
H 0.91 -0.36 0.26
H -0.54 0.17 -3.79
H -0.39 2.50 -4.65
H -0.05 4.38 -3.08
H 0.10 3.93 -0.65
H -0.08 1.63 0.21

Rotational constants (GHz): 2.461, 0.320, 0.290

CC(=O)N/C=C\Oc1ccccc1, C10H11NO2:

24
CC(=O)N/C=C\Oc1ccccc1
C 2.62 1.81 -3.23
C 2.61 0.43 -2.63
O 3.26 -0.49 -3.10
N 1.84 0.27 -1.51
C 1.74 -0.93 -0.84
C 0.98 -1.08 0.25
O 0.33 0.01 0.77
C -0.91 -0.20 1.33
C -1.71 -1.28 0.99
C -2.96 -1.40 1.60
C -3.40 -0.45 2.51
C -2.59 0.63 2.82
C -1.34 0.76 2.24
H 1.93 2.49 -2.74
H 2.37 1.73 -4.28
H 3.63 2.21 -3.16
H 1.32 1.06 -1.15
H 2.33 -1.74 -1.24
H 0.90 -2.01 0.80
H -1.38 -2.00 0.26
H -3.59 -2.24 1.34
H -4.38 -0.55 2.97
H -2.92 1.37 3.53
H -0.69 1.59 2.48

Rotational constants (GHz): 2.443, 0.300, 0.285